Calculated bond lengths and angles (gas phase, atoms numbered as in the SMILES, hydrogens last):

**NN1C[C@H](CO)CC1=O**

bond	length (Å)
N1-N2	1.405
N2-C3	1.452
C3-C4	1.535
C4-C5	1.515
C5-O6	1.419
C4-C7	1.533
C7-C8	1.515
C8=O9	1.217
C8-N2	1.360

angle	value (degrees)
N1-N2-C3	119.9
N1-N2-C8	120.2
C3-N2-C8	113.6
N2-C3-C4	102.0
C3-C4-C5	111.2
C3-C4-C7	103.7
C5-C4-C7	110.6
C4-C5-O6	108.0
C4-C7-C8	104.7
C7-C8-O9	128.0
C7-C8-N2	107.2
O9-C8-N2	124.7

**C[C@H](CN)S(C)(=O)=O**

bond	length (Å)
C1-C2	1.521
C2-C3	1.530
C3-N4	1.457
C2-S5	1.791
S5-C6	1.767
S5=O7	1.436
S5=O8	1.439

angle	value (degrees)
C1-C2-C3	112.0
C1-C2-S5	110.4
C3-C2-S5	108.1
C2-C3-N4	111.2
C2-S5-C6	104.7
C2-S5-O7	108.5
C2-S5-O8	108.2
C6-S5-O7	108.0
C6-S5-O8	107.2
O7-S5-O8	119.3

**O=C(NBr)NOc1ccccc1**

bond	length (Å)
O1=C2	1.205
C2-N3	1.376
N3-Br4	1.839
C2-N5	1.406
N5-O6	1.409
O6-C7	1.390
C7:C8	1.390
C8:C9	1.388
C9:C10	1.392
C10:C11	1.388
C11:C12	1.393
C12:C7	1.385

angle	value (degrees)
O1-C2-N3	126.2
O1-C2-N5	120.5
N3-C2-N5	112.9
C2-N3-Br4	116.7
C2-N5-O6	114.2
N5-O6-C7	112.9
O6-C7-C8	114.4
O6-C7-C12	123.9
C8-C7-C12	121.7
C7-C8-C9	119.1
C8-C9-C10	120.4
C9-C10-C11	119.5
C10-C11-C12	121.0
C11-C12-C7	118.4

**CS(=O)(=O)[C@H](C=O)CB(O)O**

bond	length (Å)
C1-S2	1.763
S2=O3	1.433
S2=O4	1.440
S2-C5	1.794
C5-C6	1.526
C6=O7	1.205
C5-C8	1.526
C8-B9	1.590
B9-O10	1.363
B9-O11	1.353

angle	value (degrees)
C1-S2-O3	108.5
C1-S2-O4	107.8
C1-S2-C5	105.0
O3-S2-O4	119.1
O3-S2-C5	106.9
O4-S2-C5	108.7
S2-C5-C6	105.8
S2-C5-C8	115.3
C6-C5-C8	113.6
C5-C6-O7	122.4
C5-C8-B9	118.4
C8-B9-O10	115.1
C8-B9-O11	126.2
O10-B9-O11	118.7